**Enthalpies of isomers, calculated (gas phase, 298.15 K)**

**C19H30N4O (±0.015 eV)**

isomer                                                    relative enthalpy (eV)
OCCc1ccc2c(c1)[C@@H](NC[C@@H]1NCN[C@@H]3CCC[C@@H]13)CCN2  0.000
OCCc1ccc2c(c1)[C@@H](NC[C@@H]1NCN[C@@H]3CCC[C@H]13)CCN2   0.017
OCCc1ccc2c(c1)[C@@H](NC[C@H]1NCN[C@@H]3CCC[C@@H]31)CCN2   0.023
OCCc1ccc2c(c1)[C@@H](NC[C@@H]1NCN[C@H]3CCC[C@@H]31)CCN2   0.229

**C12H23NOS (±0.011 eV)**

isomer                                      relative enthalpy (eV)
CN[C@@]12CC[C@@H](S)C[C@@H]1C[C@@H](CCO)C2  0.000
CN[C@@]12CC[C@@H](S)C[C@@H]1C[C@H](CCO)C2   0.023
CN[C@@]12CC[C@@H](S)C[C@H]1C[C@H](CCO)C2    0.034
CN[C@@]12CC[C@H](S)C[C@@H]1C[C@@H](CCO)C2   0.118

**C5H10O3S2 (±0.009 eV)**

isomer                       relative enthalpy (eV)
CSC[C@@H](C(=O)O)[S@](C)=O   0.000
CSC[C@@H](C(=O)O)[S@@](C)=O  0.021

**C10H12O2S (±0.02 eV)**

isomer                       relative enthalpy (eV)
CSCCc1cccc(C(=O)O)c1         0.000
Cc1ccc(C(=O)C[S@@](C)=O)cc1  1.308
O=C(CC1CC1)[C@@H](O)c1cccs1  1.904
C=C[C@@H](CO)O/C=C\c1cccs1   2.459
C=C[C@@H](OC/C=C\O)c1cccs1   2.580

**C9H13F3OS (±0.03 eV)**

isomer                                     relative enthalpy (eV)
FC(F)(F)O[C@@H]1CCC[C@H]2CCS[C@H]21        0.000
FC(F)(F)O[C@@H]1CC[C@@H]2CCC[C@H]2S1       0.222
CS[C@@H]1CC[C@H](C=O)[C@@H](C(F)(F)F)C1    0.373
FC(F)(F)[C@@H]1CO[C@@H]2CCC[C@@H]2[C@H]1S  0.606

**C7H11F2NO2 (±0.01 eV)**

isomer                  relative enthalpy (eV)
CN(C)COC(=O)/C=C/C(F)F  0.000
CN(C)COC(=O)/C=C\C(F)F  0.049

**C8H14N2O5 (±0.03 eV)**

isomer                                          relative enthalpy (eV)
CO[C@@H](OC(C)=O)O[C@H]1NC[C@@H]2N[C@@H]2O1     0.000
CO[C@@H]1[C@H](/C=N\O)C[C@@H](O)N[C@@H]1C(=O)O  0.023

**C8H12O2S (±0.02 eV)**

isomer                       relative enthalpy (eV)
CCCC(O)(O)c1cccs1            0.000
OCC[C@@H](O)Cc1cccs1         0.374
CC(=O)CCC(=S)CC(C)=O         0.441
O=C(O)CC(=S)CC1CCC1          0.799
COC[C@@H](O)Cc1cccs1         0.839
C=C(C)[C@@H](O)/C=C/C(=O)SC  1.048
COC(=O)C(=S)CC1CCC1          1.401
CSC(=O)/C=C/[C@@H](O)C1CC1   1.401